## Bond dissociation enthalpies of CN(C)c1nc2ccc(S(C)(=O)=O)cc2[nH]1 (computed, gas phase, 298.15 K, machine-learned potential, ±3 kJ/mol)

bond: radicals formed; bond dissociation enthalpy (kJ/mol)
C-N: [CH3] + C[N]c1nc2ccc(S(C)(=O)=O)cc2[nH]1; 295.8
C-S: CN(C)c1nc2ccc([S](=O)=O)cc2[nH]1 + [CH3]; 298.3
N-H: CN(C)C1=Nc2ccc(S(C)(=O)=O)cc2[N]1 + [H]; 356.4
C-S: CN(C)c1nc2cc[c]cc2[nH]1 + C[S](=O)=O; 359.6
C-H: [CH2]N(C)c1nc2ccc(S(C)(=O)=O)cc2[nH]1 + [H]; 384.4
C-H: [CH2]S(=O)(=O)c1ccc2nc(N(C)C)[nH]c2c1 + [H]; 434.4
C-N: C[N]C + CS(=O)(=O)c1ccc2n[c][nH]c2c1; 443.5
C-H: CN(C)c1nc2c[c]c(S(C)(=O)=O)cc2[nH]1 + [H]; 478.9
C-H: CN(C)c1nc2[c]cc(S(C)(=O)=O)cc2[nH]1 + [H]; 480.9
C-H: CN(C)c1nc2ccc(S(C)(=O)=O)[c]c2[nH]1 + [H]; 482.1